Computed effects of one substituent (gas phase, 298.15 K, ±2 kJ/mol)

Bond dissociation enthalpy:

substituent: molecule | product | bond dissociation enthalpy (kJ/mol)
4-cyanophenyl: N#Cc1ccc(NC(N)=S)cc1 | N#Cc1ccc(N[C]=S)cc1 + [NH2] | 382.7
4-(trifluoromethyl)phenyl: NC(=S)Nc1ccc(C(F)(F)F)cc1 | [NH2] + FC(F)(F)c1ccc(N[C]=S)cc1 | 383.2
isopropyl: CC(C)NC(N)=S | CC(C)N[C]=S + [NH2] | 383.2
4-chlorophenyl: NC(=S)Nc1ccc(Cl)cc1 | [NH2] + S=[C]Nc1ccc(Cl)cc1 | 384.7
aminomethyl: NCNC(N)=S | NCN[C]=S + [NH2] | 387.0
benzyl: NC(=S)NCc1ccccc1 | [NH2] + S=[C]NCc1ccccc1 | 387.2
2-furyl: NC(=S)Nc1ccco1 | [NH2] + S=[C]Nc1ccco1 | 388.7
hydroxy: NC(=S)NO | [NH2] + ON[C]=S | 390.2
trimethylsilyl: C[Si](C)(C)NC(N)=S | C[Si](C)(C)N[C]=S + [NH2] | 390.7
carboxymethyl: NC(=S)NCC(=O)O | [NH2] + O=C(O)CN[C]=S | 390.8
2-thienyl: NC(=S)Nc1cccs1 | [NH2] + S=[C]Nc1cccs1 | 393.4
cyclopropyl: NC(=S)NC1CC1 | [NH2] + S=[C]NC1CC1 | 393.8
methoxymethyl: COCNC(N)=S | COCN[C]=S + [NH2] | 393.8
chloromethyl: NC(=S)NCCl | [NH2] + S=[C]NCCl | 395.8
mercapto: NC(=S)NS | [NH2] + S=[C]NS | 399.4
methylsulfonyl: CS(=O)(=O)NC(N)=S | CS(=O)(=O)N[C]=S + [NH2] | 407.8
propynyl: CC#CNC(N)=S | CC#CN[C]=S + [NH2] | 412.0
formyl: NC(=S)NC=O | [NH2] + O=CN[C]=S | 413.8
ethynyl: C#CNC(N)=S | C#CN[C]=S + [NH2] | 414.0
carboxy: NC(=S)NC(=O)O | [NH2] + O=C(O)N[C]=S | 423.8

Deprotonation enthalpy:

substituent: molecule | product | deprotonation enthalpy (kJ/mol)
nitro: CC(=O)NN1CCC([N+](=O)[O-])CC1=O | CC(=O)NN1CC[C-]([N+](=O)[O-])CC1=O | 1440.9
formyl: CC(=O)NN1CCC(C=O)CC1=O | CC(=O)NN1CC[C-](C=O)CC1=O | 1471.2
acetyl: CC(=O)NN1CCC(C(C)=O)CC1=O | CC(=O)NN1CC[C-](C(C)=O)CC1=O | 1480.6
carboxy: CC(=O)NN1CCC(C(=O)O)CC1=O | CC(=O)NN1CC[C-](C(=O)O)CC1=O | 1484.6
methylsulfonyl: CC(=O)NN1CCC(S(C)(=O)=O)CC1=O | CC(=O)NN1CC[C-](S(C)(=O)=O)CC1=O | 1495.9
cyano: CC(=O)NN1CCC(C#N)CC1=O | CC(=O)NN1CC[C-](C#N)CC1=O | 1505.2
methoxycarbonyl: COC(=O)C1CCN(NC(C)=O)C(=O)C1 | COC(=O)[C-]1CCN(NC(C)=O)C(=O)C1 | 1507.4
carbamoyl: CC(=O)NN1CCC(C(N)=O)CC1=O | CC(=O)NN1CC[C-](C(N)=O)CC1=O | 1518.6

substituent: molecule | product | deprotonation enthalpy (kJ/mol)
nitro: CS(=O)(=O)c1cc([N+](=O)[O-])n[nH]1 | CS(=O)(=O)c1cc([N+](=O)[O-])n[n-]1 | 1320.3
carboxy: CS(=O)(=O)c1cc(C(=O)O)n[nH]1 | CS(=O)(=O)c1cc(C(=O)O)n[n-]1 | 1325.7
cyano: CS(=O)(=O)c1cc(C#N)n[nH]1 | CS(=O)(=O)c1cc(C#N)n[n-]1 | 1327.8
trifluoromethyl: CS(=O)(=O)c1cc(C(F)(F)F)n[nH]1 | CS(=O)(=O)c1cc(C(F)(F)F)n[n-]1 | 1346.3
bromo: CS(=O)(=O)c1cc(Br)n[nH]1 | CS(=O)(=O)c1cc(Br)n[n-]1 | 1361.4
acetoxy: CC(=O)Oc1cc(S(C)(=O)=O)[nH]n1 | CC(=O)Oc1cc(S(C)(=O)=O)[n-]n1 | 1367.1
ethynyl: C#Cc1cc(S(C)(=O)=O)[nH]n1 | C#Cc1cc(S(C)(=O)=O)[n-]n1 | 1368.9
2-thienyl: CS(=O)(=O)c1cc(-c2cccs2)n[nH]1 | CS(=O)(=O)c1cc(-c2cccs2)n[n-]1 | 1373.2
4-methoxyphenyl: COc1ccc(-c2cc(S(C)(=O)=O)[nH]n2)cc1 | COc1ccc(-c2cc(S(C)(=O)=O)[n-]n2)cc1 | 1383.7
isopropenyl: C=C(C)c1cc(S(C)(=O)=O)[nH]n1 | C=C(C)c1cc(S(C)(=O)=O)[n-]n1 | 1387.4
tert-butyl: CC(C)(C)c1cc(S(C)(=O)=O)[nH]n1 | CC(C)(C)c1cc(S(C)(=O)=O)[n-]n1 | 1396.6
H: CS(=O)(=O)c1ccn[nH]1 | CS(=O)(=O)c1ccn[n-]1 | 1397.3
cyclopropyl: CS(=O)(=O)c1cc(C2CC2)n[nH]1 | CS(=O)(=O)c1cc(C2CC2)n[n-]1 | 1398.7
methoxy: COc1cc(S(C)(=O)=O)[nH]n1 | COc1cc(S(C)(=O)=O)[n-]n1 | 1399.2
dimethylamino: CN(C)c1cc(S(C)(=O)=O)[nH]n1 | CN(C)c1cc(S(C)(=O)=O)[n-]n1 | 1405.4
amino: CS(=O)(=O)c1cc(N)n[nH]1 | CS(=O)(=O)c1cc(N)n[n-]1 | 1406.5